# Geometry (calculated, isolated molecules, Å, at the energy minimum)

39
C13H21N3OS
S -3.40 1.72 2.90
C 1.08 -1.20 -0.94
H 2.42 1.21 -0.59
C 0.76 0.15 -1.51
H -3.01 0.78 0.75
C 2.13 -5.25 0.88
H 0.41 2.12 0.78
H 2.79 0.51 -2.17
H -0.80 1.43 2.69
N 0.12 -2.18 -0.86
H 1.84 -5.72 -0.06
H 1.23 -5.13 1.47
H -3.02 1.87 -1.28
C 2.23 -1.69 -0.40
H 0.82 0.45 1.04
H -1.61 3.46 0.92
H 0.39 -0.02 -2.52
H -1.26 -0.11 1.98
H 3.21 -1.29 -0.24
H -1.20 0.06 -0.72
C -2.48 1.52 1.34
H -4.59 2.00 2.35
H 1.80 1.96 -2.06
C 2.01 1.01 -1.59
C -0.88 2.06 -1.43
C -2.24 2.58 -0.97
H -0.94 1.88 -2.50
N 0.62 -3.24 -0.31
C 2.76 -3.92 0.60
H -0.14 2.85 -1.29
N 1.91 -2.96 -0.02
C -0.39 0.80 -0.72
H 2.86 -5.86 1.40
H -2.45 3.51 -1.50
C -1.12 0.95 1.76
C 0.01 1.11 0.73
H -3.34 3.37 0.68
O 3.89 -3.61 0.85
C -2.41 2.82 0.54
SMILES: CC(=O)n1cc([C@H](C)[C@@H]2CCC[C@H](S)CC2)nn1

39
C13H21N3OS
C -3.46 2.76 3.20
O -3.50 0.37 3.44
H -1.62 -2.34 -2.41
H 0.20 -1.19 0.78
H 2.67 -0.41 -2.30
H -2.03 -2.35 -0.70
H 2.18 -2.70 0.84
S 5.06 -0.40 -0.89
C -3.23 1.34 2.79
H 3.60 1.24 0.05
C -2.32 -0.01 0.90
C 2.11 -1.89 0.11
C 3.43 0.27 -0.41
N -2.63 1.17 1.52
H -1.38 0.16 -2.32
N -1.79 1.74 -0.35
C 2.54 0.45 -1.64
H 2.90 1.32 -2.18
H 2.19 -0.11 1.30
H -2.51 3.29 3.24
H 0.12 -2.58 -0.28
N -2.29 2.22 0.73
H 0.92 1.14 -0.37
H -4.08 3.26 2.47
C -1.78 0.37 -0.30
C 1.05 0.62 -1.32
H -3.08 -1.52 -1.85
H 0.60 1.26 -2.07
H 5.25 0.39 -1.96
H -2.52 -0.95 1.36
C -1.24 -0.45 -1.43
C -2.04 -1.74 -1.60
C 0.62 -1.62 -0.13
H -3.93 2.76 4.18
C 2.86 -0.68 0.65
H 3.68 -1.00 1.30
H 2.59 -2.26 -0.80
C 0.28 -0.71 -1.31
H 0.56 -1.24 -2.23
SMILES: CC(=O)n1cc([C@H](C)[C@@H]2CCC[C@@H](S)CC2)nn1

23
C7H15N
H -0.55 -3.00 0.01
H 0.90 -1.51 -0.88
C -0.43 1.23 0.73
H 2.32 2.38 -0.71
N 1.74 1.70 -0.25
C 0.93 -0.60 -0.29
H 1.23 0.63 -2.02
C -0.49 -0.12 0.03
H -0.75 -1.29 1.81
C 1.71 0.47 -1.04
C -1.28 -1.13 0.86
H -1.02 0.02 -0.93
H 0.03 1.10 1.72
H -1.96 -2.34 -0.81
H 2.73 0.14 -1.21
H -2.14 -3.12 0.76
H -2.25 -0.70 1.11
H -0.11 2.43 -1.01
C 0.40 2.23 -0.06
C -1.49 -2.47 0.17
H 1.45 -0.82 0.65
H 0.47 3.17 0.48
H -1.44 1.62 0.89
SMILES: CCC1CCNCC1

27
C14H11NO
C 1.92 -0.24 -0.21
H -4.21 -0.38 -0.99
N 6.09 1.73 1.20
H -3.63 -2.77 -0.89
C 1.30 1.90 0.69
H -3.36 -2.62 0.85
H 4.01 -0.70 -0.18
O -1.82 -3.51 -0.20
H 2.91 3.11 1.44
C -1.00 -0.90 -0.06
H -3.35 1.92 -1.25
H -2.16 -4.37 0.03
H 1.65 -1.17 -0.69
H 0.54 2.62 0.95
C -0.50 0.40 -0.20
C 4.98 1.51 0.96
C 2.62 2.17 0.97
C 0.92 0.69 0.09
H -0.98 2.42 -0.77
C -1.36 1.41 -0.63
C 3.25 0.02 0.07
C -2.33 -1.18 -0.33
C -3.17 -0.16 -0.76
C -2.69 1.13 -0.90
H -0.35 -1.69 0.29
C -2.88 -2.57 -0.13
C 3.61 1.23 0.66
SMILES: N#Cc1ccc(-c2cccc(CO)c2)cc1